A distorted molecule: calculated positions (Å) and forces (kcal/mol/Å, ±0.2); atoms in the order of the SMILES, hydrogens last

FCNC(=S)NF

Energy above the relaxed shape: 3.5 kcal/mol

Positions:
F1 -1.427 -1.108 1.648
C2 -0.074 -0.966 1.293
N3 0.175 0.105 0.447
C4 0.132 0.014 -0.873
S5 -0.035 -1.299 -1.788
N6 0.431 1.233 -1.525
F7 0.078 2.352 -0.743
H8 0.191 -1.914 0.821
H9 0.472 -0.879 2.243
H10 0.202 1.073 0.873
H11 -0.126 1.331 -2.374

Forces:
F1 9.2 10.7 -6.5
C2 -4.5 -41.7 28.9
N3 -2.2 55.7 41.9
C4 7.1 27.3 -17.5
S5 -4.2 -21.1 -15.7
N6 -4.1 -9.6 -9.0
F7 -1.8 6.6 5.6
H8 1.5 7.9 -3.1
H9 -4.1 6.5 -8.6
H10 -0.7 -40.0 -20.8
H11 3.8 -2.3 4.9

Bond to hydrogen, length, relaxed length, force on H away from its neighbour:
C2–H8 1.092 1.086 -5.2
C2–H9 1.099 1.086 -9.0
N3–H10 1.058 1.007 -45.0
N6–H11 1.020 1.013 -6.4